# Isomers of C9H11NO2 (calculated, isolated molecules, 298.15 K, ±0.01 eV)

isomer               enthalpy above the lowest of these (eV)
CO/C(Cc1ccccc1)=N\O  0.164
CO/C(Cc1ccccc1)=N/O  0.000